Computed conformers (isolated molecules, atoms numbered as in the SMILES, hydrogens last, from a machine-learned potential, ±0.1 kcal/mol)

C[C@@H]1N[C@@H]2OCC[C@@]2(NCC#N)O1

| conformer | shape | relative energy (kcal/mol) |
| --- | --- | --- |
| 1 | C7-C8-N9-C10 81°; C8-N9-C10-C11 76° | 0.00 |
| 2 | C7-C8-N9-C10 -31°; C8-N9-C10-C11 70° | 0.36 |
| 3 | C7-C8-N9-C10 85°; C8-N9-C10-C11 79° | 0.65 |
| 4 | C7-C8-N9-C10 87°; C8-N9-C10-C11 178° | 0.88 |
| 5 | C7-C8-N9-C10 -27°; C8-N9-C10-C11 174° | 1.36 |

C[C@@H]1N[C@@H]2OCC[C@]2(NCC#N)O1

| conformer | shape | relative energy (kcal/mol) |
| --- | --- | --- |
| 1 | C7-C8-N9-C10 -64°; C8-N9-C10-C11 72° | 0.00 |
| 2 | C7-C8-N9-C10 -78°; C8-N9-C10-C11 -77° | 0.78 |
| 3 | C7-C8-N9-C10 -175°; C8-N9-C10-C11 178° | 1.02 |
| 4 | C7-C8-N9-C10 -69°; C8-N9-C10-C11 -175° | 1.17 |
| 5 | C7-C8-N9-C10 -167°; C8-N9-C10-C11 -74° | 1.49 |

C[C@@H]1N[C@H]2OCC[C@]2(NCC#N)O1

| conformer | shape | relative energy (kcal/mol) |
| --- | --- | --- |
| 1 | C7-C8-N9-C10 -88°; C8-N9-C10-C11 -79° | 0.00 |
| 2 | C7-C8-N9-C10 -95°; C8-N9-C10-C11 76° | 0.83 |
| 3 | C7-C8-N9-C10 -90°; C8-N9-C10-C11 174° | 1.20 |
| 4 | C7-C8-N9-C10 -60°; C8-N9-C10-C11 84° | 1.38 |
| 5 | C7-C8-N9-C10 -66°; C8-N9-C10-C11 -172° | 3.16 |

C[C@@H]1NC[C@@H](Br)[C@H](Cl)C[C@@H]1S(N)(=O)=O

| conformer | shape | relative energy (kcal/mol) |
| --- | --- | --- |
| 1 | C9-C10-S11-N12 68°; C10-S11-N12-H27 -124° | 0.00 |
| 2 | C9-C10-S11-N12 67°; C10-S11-N12-H27 -129° | 0.64 |
| 3 | C9-C10-S11-N12 -51°; C10-S11-N12-H27 -113° | 0.87 |
| 4 | C9-C10-S11-N12 68°; C10-S11-N12-H27 -124° | 1.61 |
| 5 | C9-C10-S11-N12 -50°; C10-S11-N12-H27 118° | 1.71 |

C[C@@H]1NC[C@](C#N)(B(O)O)N1

| conformer | shape | relative energy (kcal/mol) |
| --- | --- | --- |
| 1 | C4-C5-B8-O9 -74°; C5-B8-O9-H19 178°; C5-B8-O10-H20 7° | 0.00 |
| 2 | C4-C5-B8-O9 109°; C5-B8-O9-H19 6°; C5-B8-O10-H20 179° | 0.69 |
| 3 | C4-C5-B8-O9 148°; C5-B8-O9-H19 -5°; C5-B8-O10-H20 -176° | 2.26 |
| 4 | C4-C5-B8-O9 89°; C5-B8-O9-H19 -176°; C5-B8-O10-H20 177°; hydrogen bond N11-H···O10 2.26 Å | 5.22 |

C[C@@H]1NC[C@@]([C@@H](C)c2ccc3ccccc3n2)(P(C)C)CO1

| conformer | shape | relative energy (kcal/mol) |
| --- | --- | --- |
| 1 | C4-C5-C6-C7 -161°; C5-C6-C8-C9 120°; C4-C5-P18-C19 60°; hydrogen bond N3-H···N17 2.23 Å | 0.00 |
| 2 | C4-C5-C6-C7 172°; C5-C6-C8-C9 97°; C4-C5-P18-C19 -63°; C1 on C2 equatorial; C6 on C5 axial; P18 on C5 equatorial | 0.21 |
| 3 | C4-C5-C6-C7 -47°; C5-C6-C8-C9 103°; C4-C5-P18-C19 63° | 0.44 |
| 4 | C4-C5-C6-C7 -60°; C5-C6-C8-C9 131°; C4-C5-P18-C19 -180° | 1.68 |
| 5 | C4-C5-C6-C7 -175°; C5-C6-C8-C9 107°; C4-C5-P18-C19 140°; C1 on C2 axial; C6 on C5 equatorial; P18 on C5 axial | 2.32 |